Bonds broken and formed, computed (isolated molecules, 298.15 K, bond dissociation enthalpies in kcal/mol, from a machine-learned potential, ±0.4 kcal/mol)

N=C(N)CC(F)F + hydrogen, [H][H] -> ammonia, N + N=CCC(F)F
Broken: N-C in N=C(N)CC(F)F 97.6, H-H in hydrogen, [H][H] 104.1
Formed: N-H in ammonia, N 107.2, C-H in N=CCC(F)F 96.5
ΔH = 201.7 - 203.7 = -2.0 kcal/mol

N=C(N)CO + methane, C -> methanol, CO + CC(=N)N
Broken: O-C in N=C(N)CO 89.0, C-H in methane, C 104.7
Formed: O-C in methanol, CO 91.8, C-H in CC(=N)N 95.6
ΔH = 193.7 - 187.4 = 6.3 kcal/mol

N=C(N)C[N+](=O)[O-] + hydrogen chloride, Cl -> N=C(N)CCl + O=[NH+][O-]
Broken: C-N in N=C(N)C[N+](=O)[O-] 52.4, Cl-H in hydrogen chloride, Cl 103.0
Formed: C-Cl in N=C(N)CCl 76.5, N-H in O=[NH+][O-] 70.4
ΔH = 155.4 - 146.9 = 8.5 kcal/mol

N=C(N)Cc1ccc(C(F)(F)F)cc1 + chlorine, ClCl -> hydrogen chloride, Cl + N=C(N)Cc1ccc(C(F)(F)F)cc1Cl
Broken: H-C in N=C(N)Cc1ccc(C(F)(F)F)cc1 113.4, Cl-Cl in chlorine, ClCl 57.8
Formed: H-Cl in hydrogen chloride, Cl 103.0, C-Cl in N=C(N)Cc1ccc(C(F)(F)F)cc1Cl 96.9
ΔH = 171.2 - 199.9 = -28.7 kcal/mol